# Calculated conformers (gas phase, atoms numbered as in the SMILES, hydrogens last, machine-learned potential, ±0.004 eV)

## C(#C[C@H]1CCc2nn[nH]c2OC1)c1ccc2ccncc2c1

conformer	shape	ΔE (eV)
1	differs in other angles	0.000
2	differs in other angles	0.047
3	differs in other angles	0.078
4	differs in other angles	0.079
5	differs in other angles	0.079

## O=C(O)N(c1ccco1)[N+](=O)[O-]

conformer	shape	ΔE (eV)
1	O1-C2-O3-H13 -179°; O1-C2-N4-C5 4°; C2-N4-C5-C6 -93°; C2-N4-N10-O11 -171°; hydrogen bond O3-H···O12 1.66 Å	0.000
2	O1-C2-O3-H13 1°; O1-C2-N4-C5 22°; C2-N4-C5-C6 -110°; C2-N4-N10-O11 -143°	0.152
3	O1-C2-O3-H13 -2°; O1-C2-N4-C5 157°; C2-N4-C5-C6 -74°; C2-N4-N10-O11 -24°	0.152
4	O1-C2-O3-H13 -3°; O1-C2-N4-C5 -9°; C2-N4-C5-C6 -86°; C2-N4-N10-O11 171°	0.168
5	O1-C2-O3-H13 -179°; O1-C2-N4-C5 -142°; C2-N4-C5-C6 48°; C2-N4-N10-O11 44°	0.297

## COC(=O)/N=C/C=C\c1ccc([N+](=O)[O-])cc1

conformer	shape	ΔE (eV)
1	C1-O2-C3-O4 -1°; O2-C3-N5-C6 -151°; N5-C6-C7-C8 173°; C7-C8-C9-C10 -39°; C11-C12-N13-O14 -178°	0.000
2	C1-O2-C3-O4 -1°; O2-C3-N5-C6 -146°; N5-C6-C7-C8 174°; C7-C8-C9-C10 -41°; C11-C12-N13-O14 180°	0.000
3	C1-O2-C3-O4 1°; O2-C3-N5-C6 162°; N5-C6-C7-C8 175°; C7-C8-C9-C10 -42°; C11-C12-N13-O14 180°	0.015
4	C1-O2-C3-O4 -1°; O2-C3-N5-C6 -153°; N5-C6-C7-C8 -174°; C7-C8-C9-C10 42°; C11-C12-N13-O14 -179°	0.015
5	C1-O2-C3-O4 1°; O2-C3-N5-C6 147°; N5-C6-C7-C8 173°; C7-C8-C9-C10 -41°; C11-C12-N13-O14 -1°	0.017